## Calculated reaction enthalpies from bond strengths (isolated molecules, 298.15 K, bond dissociation enthalpies in kcal/mol, ±0.5 kcal/mol)

OCC1C2C(C3CO3)C12 + CCl → CCO + ClC1C2C(C3CO3)C12; broken C-C in OCC1C2C(C3CO3)C12 87.5, C-Cl in CCl 83.6; formed C-C in CCO 87.0, C-Cl in ClC1C2C(C3CO3)C12 86.6; ΔH 171.1 - 173.6 = -2.5 kcal/mol